## Conformers, computed (gas phase, atoms numbered as in the SMILES, hydrogens last, machine-learned potential, ±0.1 kcal/mol)

### CCOC1([C@@H](OC#N)c2nc(F)oc2OC(F)(F)F)CC1

conformer: shape | relative energy (kcal/mol)
1: C1-C2-O3-C4 171°; C2-O3-C4-C5 84°; O3-C4-C5-O6 -67°; C4-C5-O6-C7 -61°; C4-C5-C9-N10 101° | 0.00
2: C1-C2-O3-C4 172°; C2-O3-C4-C5 82°; O3-C4-C5-O6 -73°; C4-C5-O6-C7 -171°; C4-C5-C9-N10 108° | 0.41
3: C1-C2-O3-C4 179°; C2-O3-C4-C5 74°; O3-C4-C5-O6 60°; C4-C5-O6-C7 -87°; C4-C5-C9-N10 -58° | 1.06
4: C1-C2-O3-C4 -173°; C2-O3-C4-C5 -72°; O3-C4-C5-O6 -173°; C4-C5-O6-C7 -178°; C4-C5-C9-N10 119° | 1.74
5: C1-C2-O3-C4 161°; C2-O3-C4-C5 -96°; O3-C4-C5-O6 -66°; C4-C5-O6-C7 178°; C4-C5-C9-N10 -68° | 2.71

### CCO[C@@]1(C)[C@@H](Cl)[C@@H]1SCc1cccc([Si](C)(C)CN)c1[N+](=O)[O-]

1: C1-C2-O3-C4 172°; C2-O3-C4-C5 71°; C6-C8-S9-C10 84°; C8-S9-C10-C11 -51°; S9-C10-C11-C12 118° | 0.00
2: C1-C2-O3-C4 -161°; C2-O3-C4-C5 -63°; C6-C8-S9-C10 -163°; C8-S9-C10-C11 67°; S9-C10-C11-C12 68° | 0.58
3: C1-C2-O3-C4 171°; C2-O3-C4-C5 70°; C6-C8-S9-C10 76°; C8-S9-C10-C11 -60°; S9-C10-C11-C12 117° | 0.61
4: C1-C2-O3-C4 63°; C2-O3-C4-C5 57°; C6-C8-S9-C10 82°; C8-S9-C10-C11 -53°; S9-C10-C11-C12 119° | 1.62
5: C1-C2-O3-C4 62°; C2-O3-C4-C5 56°; C6-C8-S9-C10 81°; C8-S9-C10-C11 -59°; S9-C10-C11-C12 116° | 1.95

### CCO[C@@]1(C)[C@@H](Oc2cccnn2)CC[C@@H]2CCCC[C@]21C

1: C1-C2-O3-C4 104°; C2-O3-C4-C5 -41°; C4-C6-O7-C8 -152°; C6-O7-C8-C9 -180°; O3 on C4 axial; C5 on C4 equatorial; O7 on C6 equatorial; C17 on C16 equatorial; C20 on C21 equatorial; C22 on C21 axial; C15 on C16 equatorial; C22 on C21 axial; C4 on C21 equatorial | 0.00
2: C1-C2-O3-C4 -174°; C2-O3-C4-C5 -30°; C4-C6-O7-C8 -158°; C6-O7-C8-C9 2°; O3 on C4 axial; C5 on C4 equatorial; O7 on C6 equatorial; C17 on C16 equatorial; C20 on C21 equatorial; C22 on C21 axial; C15 on C16 equatorial; C22 on C21 axial; C4 on C21 equatorial | 2.94
3: C1-C2-O3-C4 -174°; C2-O3-C4-C5 -19°; C4-C6-O7-C8 91°; C6-O7-C8-C9 174°; O3 on C4 axial; C5 on C4 equatorial; O7 on C6 equatorial; C17 on C16 equatorial; C20 on C21 equatorial; C22 on C21 axial; C15 on C16 equatorial; C22 on C21 axial; C4 on C21 equatorial | 5.32
4: C1-C2-O3-C4 -169°; C2-O3-C4-C5 -41°; C4-C6-O7-C8 -96°; C6-O7-C8-C9 164° | 7.71

### CCO[C@@]1(C)[C@@H](Oc2cccnn2)CC[C@H]2CCCC[C@@]21C

1: C1-C2-O3-C4 -167°; C2-O3-C4-C5 -40°; C4-C6-O7-C8 -95°; C6-O7-C8-C9 163°; O3 on C4 equatorial; C5 on C4 axial; O7 on C6 axial; C17 on C16 equatorial; C20 on C21 equatorial; C22 on C21 axial; C15 on C16 equatorial; C22 on C21 axial; C4 on C21 equatorial | 0.00
2: C1-C2-O3-C4 -180°; C2-O3-C4-C5 -61°; C4-C6-O7-C8 -152°; C6-O7-C8-C9 179°; O3 on C4 equatorial; C5 on C4 axial; O7 on C6 axial; C17 on C16 equatorial; C20 on C21 equatorial; C22 on C21 axial; C15 on C16 equatorial; C22 on C21 axial; C4 on C21 equatorial | 0.51
3: C1-C2-O3-C4 -161°; C2-O3-C4-C5 59°; C4-C6-O7-C8 -147°; C6-O7-C8-C9 174°; O3 on C4 equatorial; C5 on C4 axial; O7 on C6 axial; C17 on C16 equatorial; C20 on C21 equatorial; C22 on C21 axial; C15 on C16 equatorial; C22 on C21 axial; C4 on C21 equatorial | 4.50
4: C1-C2-O3-C4 179°; C2-O3-C4-C5 -61°; C4-C6-O7-C8 -150°; C6-O7-C8-C9 177° | 6.11

### CCO[C@@]1(C)C[C@@](P(C)C)(C(F)(F)F)O[C@]1(C)Cl

1: C1-C2-O3-C4 178°; C2-O3-C4-C5 -68°; C6-C7-P8-C9 -158°; C6-C7-C11-F12 -179° | 0.00
2: C1-C2-O3-C4 -170°; C2-O3-C4-C5 -57°; C6-C7-P8-C9 -160°; C6-C7-C11-F12 60° | 0.02
3: C1-C2-O3-C4 171°; C2-O3-C4-C5 -73°; C6-C7-P8-C9 -40°; C6-C7-C11-F12 -56° | 0.50
4: C1-C2-O3-C4 167°; C2-O3-C4-C5 50°; C6-C7-P8-C9 90°; C6-C7-C11-F12 -58° | 1.62

### CCO[C@@]1(C)C[C@](P(C)C)(C(F)(F)F)O[C@@]1(C)Cl

1: C1-C2-O3-C4 174°; C2-O3-C4-C5 58°; C6-C7-P8-C9 -93°; C6-C7-C11-F12 -60° | 0.00
2: C1-C2-O3-C4 -171°; C2-O3-C4-C5 -61°; C6-C7-P8-C9 -102°; C6-C7-C11-F12 -58° | 0.34
3: C1-C2-O3-C4 165°; C2-O3-C4-C5 51°; C6-C7-P8-C9 64°; C6-C7-C11-F12 63° | 0.43
4: C1-C2-O3-C4 -169°; C2-O3-C4-C5 -142°; C6-C7-P8-C9 158°; C6-C7-C11-F12 -60° | 1.24